**Bond lengths and angles of NS(=O)(=O)c1ccnnc1C(=O)Nc1ccccc1, computed (gas phase, atoms numbered as in the SMILES, hydrogens last)**

bond	length (Å)
N1-S2	1.611
S2=O3	1.426
S2=O4	1.420
S2-C5	1.794
C5:C6	1.378
C6:C7	1.393
C7:N8	1.328
N8:N9	1.327
N9:C10	1.332
C10-C11	1.512
C11=O12	1.223
C11-N13	1.346
N13-C14	1.407
C14:C15	1.396
C15:C16	1.386
C16:C17	1.391
C17:C18	1.389
C18:C19	1.391
C10:C5	1.406
C19:C14	1.394
N1-H20	1.008
N1-H21	1.016
C6-H22	1.080
C7-H23	1.080
N13-H24	1.011
C15-H25	1.082
C16-H26	1.081
C17-H27	1.080
C18-H28	1.081
C19-H29	1.076

angle	value (degrees)
N1-S2-O3	106.7
N1-S2-O4	108.8
N1-S2-C5	108.3
O3-S2-O4	122.0
O3-S2-C5	105.0
O4-S2-C5	105.3
S2-C5-C6	117.0
S2-C5-C10	126.2
C6-C5-C10	116.5
C5-C6-C7	118.0
C6-C7-N8	123.4
C7-N8-N9	118.4
N8-N9-C10	121.6
N9-C10-C11	114.1